Calculated positions (Å), a relaxed molecule. Atoms in the order of the SMILES, hydrogens last

**ClCCC[C@@H](Cl)Br**

Bonds of each atom but hydrogen, with their lengths:
Cl1: C2 1.791
C2: Cl1 1.791, C3 1.516, H8 1.087, H9 1.084
C3: C2 1.516, C4 1.526, H10 1.092, H11 1.090
C4: C3 1.526, C5 1.513, H12 1.090, H13 1.090
C5: C4 1.513, Cl6 1.775, Br7 1.939, H14 1.084
Cl6: C5 1.775
Br7: C5 1.939

Angles: Cl1–C2–C3 112°, C2–C3–C4 115°, C3–C4–C5 114°, C4–C5–Cl6 112°, C4–C5–Br7 110°, Cl6–C5–Br7 110°

atom x y z
Cl1 1.243 1.596 1.580
C2 -0.240 1.529 0.578
C3 -0.001 0.812 -0.736
C4 0.546 -0.607 -0.604
C5 -0.245 -1.481 0.344
Cl6 -1.953 -1.589 -0.126
Br7 0.538 -3.253 0.421
H8 -0.998 1.034 1.180
H9 -0.545 2.556 0.410
H10 -0.955 0.791 -1.266
H11 0.696 1.392 -1.340
H12 1.568 -0.577 -0.226
H13 0.568 -1.083 -1.584
H14 -0.222 -1.119 1.366